**Bond strengths, computed (isolated molecules, 298.15 K, ±0.6 kcal/mol)**

**CN(C)c1cncnn1**

bond: radicals formed | bond dissociation enthalpy (kcal/mol)
C-N: [CH3] (methyl radical) + C[N]c1cncnn1 | 75.7
C-H: [CH2]N(C)c1cncnn1 + [H] (hydrogen atom) | 91.1
C-N: C[N]C + [c]1cncnn1 | 97.9
C-H: CN(C)c1[c]ncnn1 + [H] (hydrogen atom) | 101.2
C-H: CN(C)c1cn[c]nn1 + [H] (hydrogen atom) | 111.5

**CN(C)c1cnn(C)n1**

C-N: [CH3] (methyl radical) + C[N]c1cnn(C)n1 | 70.9
C-N: CN(C)C1=N[N]N=C1 + [CH3] (methyl radical) | 77.9
C-H: [CH2]N(C)c1cnn(C)n1 + [H] (hydrogen atom) | 91.8
C-H: [CH2]n1ncc(N(C)C)n1 + [H] (hydrogen atom) | 92.8
C-N: C[N]C + Cn1n[c]cn1 | 103.0
C-H: CN(C)c1[c]nn(C)n1 + [H] (hydrogen atom) | 119.4

**CN(C)c1cnnc(C(N)=O)c1**

C-N: [CH3] (methyl radical) + C[N]c1cnnc(C(N)=O)c1 | 75.8
C-H: [CH2]N(C)c1cnnc(C(N)=O)c1 + [H] (hydrogen atom) | 91.2
C-N: C[N]C + NC(=O)c1c[c]cnn1 | 98.6
C-C: CN(C)c1c[c]nnc1 + N[C]=O | 102.3
C-H: CN(C)c1[c]nnc(C(N)=O)c1 + [H] (hydrogen atom) | 106.2
C-N: CN(C)c1cnnc([C]=O)c1 + [NH2] (amino radical) | 106.3
C-H: CN(C)c1[c]c(C(N)=O)nnc1 + [H] (hydrogen atom) | 113.5
N-H: CN(C)c1cnnc(C([NH])=O)c1 + [H] (hydrogen atom) | 116.5

**CN(C)c1cnnc([Si](C)(C)C)c1S(=O)(=O)Nc1ncon1**

N-S: CN(C)c1cnnc([Si](C)(C)C)c1[S](=O)=O + [NH]c1ncon1 | 64.3
C-N: [CH3] (methyl radical) + C[N]c1cnnc([Si](C)(C)C)c1S(=O)(=O)Nc1ncon1 | 73.1
C-S: CN(C)c1[c]c([Si](C)(C)C)nnc1 + O=[S](=O)Nc1ncon1 | 76.3
C-Si: CN(C)c1cnnc([Si](C)C)c1S(=O)(=O)Nc1ncon1 + [CH3] (methyl radical) | 91.3
C-H: [CH2]N(C)c1cnnc([Si](C)(C)C)c1S(=O)(=O)Nc1ncon1 + [H] (hydrogen atom) | 93.3
C-N: C[N]C + C[Si](C)(C)c1nnc[c]c1S(=O)(=O)Nc1ncon1 | 94.3
N-H: CN(C)c1cnnc([Si](C)(C)C)c1S(=O)(=O)[N]c1ncon1 + [H] (hydrogen atom) | 98.7
C-H: [CH2][Si](C)(C)c1nncc(N(C)C)c1S(=O)(=O)Nc1ncon1 + [H] (hydrogen atom) | 100.4
C-Si: CN(C)c1cnn[c]c1S(=O)(=O)Nc1ncon1 + C[Si](C)C | 100.8
C-H: CN(C)c1[c]nnc([Si](C)(C)C)c1S(=O)(=O)Nc1ncon1 + [H] (hydrogen atom) | 106.4
C-N: CN(C)c1cnnc([Si](C)(C)C)c1S([NH])(=O)=O + [c]1ncon1 | 110.8
C-H: CN(C)c1cnnc([Si](C)(C)C)c1S(=O)(=O)Nc1n[c]on1 + [H] (hydrogen atom) | 119.7

**CN(C)c1cnnc2c1CCC(CC(=O)O)C2**

C-N: [CH3] (methyl radical) + C[N]c1cnnc2c1CCC(CC(=O)O)C2 | 71.0
C-H: CN(C)c1cnnc2c1[CH]CC(CC(=O)O)C2 + [H] (hydrogen atom) | 85.3
C-C: CN(C)c1cnnc2c1CC[CH]C2 + [CH2]C(=O)O | 85.4
C-H: CN(C)c1cnnc2c1CCC(CC(=O)O)[CH]2 + [H] (hydrogen atom) | 88.3
C-H: [CH2]N(C)c1cnnc2c1CCC(CC(=O)O)C2 + [H] (hydrogen atom) | 92.3
C-N: C[N]C + O=C(O)CC1CCc2[c]cnnc2C1 | 93.3
C-C: [CH2]C1CCc2c(N(C)C)cnnc2C1 + O=[C]O | 93.8
C-H: CN(C)c1cnnc2c1CCC([CH]C(=O)O)C2 + [H] (hydrogen atom) | 94.6
C-H: CN(C)c1cnnc2c1CC[C](CC(=O)O)C2 + [H] (hydrogen atom) | 97.2
C-H: CN(C)c1cnnc2c1C[CH]C(CC(=O)O)C2 + [H] (hydrogen atom) | 100.4
C-H: CN(C)c1[c]nnc2c1CCC(CC(=O)O)C2 + [H] (hydrogen atom) | 106.8
C-O: CN(C)c1cnnc2c1CCC(C[C]=O)C2 + [OH] (hydroxyl radical) | 109.6
O-H: CN(C)c1cnnc2c1CCC(CC([O])=O)C2 + [H] (hydrogen atom) | 109.8

**CN(C)c1cnncc1S(=O)(=O)Nc1ccnnc1**

N-S: CN(C)c1cnncc1[S](=O)=O + [NH]c1ccnnc1 | 67.4
C-N: [CH3] (methyl radical) + C[N]c1cnncc1S(=O)(=O)Nc1ccnnc1 | 72.7
C-S: CN(C)c1[c]cnnc1 + O=[S](=O)Nc1ccnnc1 | 79.1
C-H: [CH2]N(C)c1cnncc1S(=O)(=O)Nc1ccnnc1 + [H] (hydrogen atom) | 93.1
C-N: C[N]C + O=S(=O)(Nc1ccnnc1)c1[c]cnnc1 | 97.5
N-H: CN(C)c1cnncc1S(=O)(=O)[N]c1ccnnc1 + [H] (hydrogen atom) | 97.9
C-N: CN(C)c1cnncc1S([NH])(=O)=O + [c]1ccnnc1 | 105.3
C-H: CN(C)c1[c]nncc1S(=O)(=O)Nc1ccnnc1 + [H] (hydrogen atom) | 107.1
C-H: CN(C)c1cnncc1S(=O)(=O)Nc1[c]nncc1 + [H] (hydrogen atom) | 107.8
C-H: CN(C)c1cnncc1S(=O)(=O)Nc1c[c]nnc1 + [H] (hydrogen atom) | 109.6
C-H: CN(C)c1cnn[c]c1S(=O)(=O)Nc1ccnnc1 + [H] (hydrogen atom) | 110.6
C-H: CN(C)c1cnncc1S(=O)(=O)Nc1[c]cnnc1 + [H] (hydrogen atom) | 113.3